Calculated forces (±0.009 eV/Å), one bond to hydrogen stretched or pressed. Atoms in the order of the SMILES, hydrogens last

molecule	bond	relaxed length (Å)	length (Å)	force on H, away from its neighbour (eV/Å)	energy above the relaxed shape (eV)
C=CCCOC(=O)OCc1ccc(C#N)cc1	C3–H21	1.10	1.20	-2.57	0.16
CC(=O)C/C=C/C=C/OC(F)(F)F	C1–H15	1.09	1.00	3.69	0.15
COC(=O)/C=C/C=C/C=C\CN	N12–H25	1.02	0.90	7.82	0.41
O=C[C@H]1C[C@@H]1[C@@H]1CO1	C7–H15	1.08	1.00	3.86	0.15